## Reaction thermochemistry (calculated, gas phase, 298.15 K, ±0.03 eV)

reaction	type	reaction enthalpy (eV)
COc1ccc(CC[N+](C)(C)[O-])cc1 + O[N+](=O)[O-] -> COc1ccc(CC[N+](C)(C)[O-])cc1[N+](=O)[O-] + O	nitration of the aromatic ring with nitric acid	-1.100
COc1ccc(CC[N+](C)(C)[O-])cc1 + C -> CC[N+](C)(C)[O-] + COc1ccc(C)cc1	exchange of groups with methane	0.133
COc1ccc(CC[N+](C)(C)[O-])cc1 + O[N+](=O)[O-] -> COc1ccc(CC[N+](C)(C)[O-])c([N+](=O)[O-])c1 + O	nitration of the aromatic ring with nitric acid	-1.286
COc1ccc(CC[N+](C)(C)[O-])cc1 + ClCl -> COc1ccc(C(Cl)C[N+](C)(C)[O-])cc1 + Cl	chlorination of a saturated carbon	-1.262
CS(=O)CC[N+](C)(C)[O-] + ClCl -> CS(=O)CC[N+](C)([O-])CCl + Cl	chlorination of a saturated carbon	-1.214
CS(=O)CC[N+](C)(C)[O-] + ClCl -> C[N+](C)([O-])CCS(=O)CCl + Cl	chlorination of a saturated carbon	-1.110
CS(=O)CC[N+](C)(C)[O-] + C -> CCS(C)=O + C[N+](C)(C)[O-]	exchange of groups with methane	0.208
CS(=O)CC[N+](C)(C)[O-] + C -> CC[N+](C)(C)[O-] + CS(C)=O	exchange of groups with methane	0.172